Calculated forces (eV/Å, ±0.009) and positions (Å), distorted molecules. Atoms in the order of the SMILES, hydrogens last

CC(=O)[C@@H](O)[C@@H](O)Cc1ccc(N)cc1:

Energy above the relaxed shape: 9.493 eV

atom Fx Fy Fz x y z
C1 2.958 -3.497 0.811 -0.103 -1.972 0.828
C2 -9.358 -6.639 -18.796 -0.712 -1.000 1.788
O3 8.162 7.114 16.803 -0.232 -0.654 2.663
C4 5.253 5.838 -0.322 -2.150 -0.560 1.249
O5 -0.600 1.753 3.037 -2.554 0.388 2.126
C6 20.630 -4.319 3.266 -2.492 0.145 -0.219
O7 -17.823 4.908 0.488 -3.621 0.324 -0.275
C8 -1.056 0.789 0.080 -1.404 1.346 -0.382
C9 -6.386 4.622 5.704 0.102 0.955 -0.608
C10 -4.934 -4.112 -9.724 0.506 0.422 -1.676
C11 8.816 -1.029 -0.463 1.662 0.026 -2.020
C12 0.810 -7.260 -12.808 2.732 0.365 -1.022
N13 -2.444 4.499 13.702 4.019 -0.245 -1.430
C14 3.658 3.524 9.955 2.276 0.850 0.016
C15 -1.242 -0.109 1.349 1.032 1.286 0.292
H16 -1.514 2.101 -2.214 0.554 -2.765 1.571
H17 0.425 1.002 0.502 -0.790 -2.643 0.245
H18 -0.994 -0.721 0.926 0.641 -1.459 0.136
H19 -4.199 -5.933 0.213 -2.678 -1.348 1.303
H20 -1.028 0.099 -0.736 -1.849 0.460 2.823
H21 -0.931 0.293 -1.527 -2.019 -0.707 -0.734
H22 1.023 -1.593 -2.103 -3.973 0.905 0.520
H23 0.178 -1.136 -0.500 -1.484 2.076 0.482
H24 0.819 -0.604 0.010 -1.850 1.981 -1.191
H25 -0.316 0.987 1.673 -0.159 0.071 -2.547
H26 -0.998 1.029 1.608 1.994 -0.519 -2.979
H27 1.771 -0.095 -7.971 4.201 -0.356 -2.288
H28 0.478 -2.260 -2.742 4.568 0.416 -0.748
H29 -1.201 0.241 -0.793 3.072 0.936 0.846
H30 0.046 0.508 0.572 0.757 1.637 1.256

C=C(CN)CO/C=C\C(F)F:

Energy above the relaxed shape: 1.072 eV

atom Fx Fy Fz x y z
C1 1.188 -4.697 -2.256 -1.197 2.133 1.862
C2 -1.443 3.965 1.270 -0.902 0.967 1.101
C3 3.711 -0.892 -0.069 -0.435 -0.255 1.767
N4 -2.099 -0.417 1.416 -1.279 -1.382 1.466
C5 0.283 -2.342 2.590 -1.177 0.946 -0.429
O6 0.417 -0.216 -0.469 -0.019 0.610 -1.149
C7 2.497 2.465 -0.226 0.172 -0.719 -1.437
C8 -1.815 -2.307 -1.184 1.369 -1.119 -1.889
C9 0.086 -3.043 -1.681 2.525 -0.268 -2.128
F10 -0.425 -0.098 0.178 3.015 -0.361 -3.420
F11 1.649 0.109 1.114 3.489 -0.758 -1.363
H12 -0.470 1.538 -0.586 -1.630 2.945 1.382
H13 0.005 0.186 0.685 -1.047 2.097 2.912
H14 -0.930 0.320 -0.598 -0.121 -0.136 2.839
H15 -1.472 0.254 0.215 0.612 -0.502 1.333
H16 -0.256 0.408 -0.007 -0.819 -2.260 1.715
H17 1.638 -0.425 -1.312 -2.151 -1.295 2.087
H18 -0.252 0.252 -0.209 -1.909 0.149 -0.576
H19 -0.398 1.449 -0.775 -1.549 1.879 -0.707
H20 -1.876 -1.428 0.399 -0.601 -1.357 -1.227
H21 0.263 1.428 0.593 1.413 -2.200 -2.222
H22 -0.301 3.488 0.914 2.326 0.705 -1.981

N#Cc1ccc(N(C(N)=O)C(=O)O)cc1:

Energy above the relaxed shape: 0.442 eV

atom Fx Fy Fz x y z
N1 -0.218 3.263 2.391 0.637 -4.372 -2.885
C2 0.149 -4.867 -3.406 0.541 -3.410 -2.174
C3 1.231 2.627 0.999 0.358 -2.307 -1.358
C4 -2.601 -0.315 1.108 1.453 -1.390 -1.210
C5 1.739 0.061 -0.505 1.281 -0.275 -0.389
C6 -0.698 -0.405 -0.006 0.091 -0.036 0.246
N7 -0.852 1.087 -1.382 -0.059 1.109 1.078
C8 -0.043 -0.107 0.384 -0.644 2.271 0.551
N9 -0.662 3.178 1.445 -1.053 2.193 -0.733
O10 0.050 -0.389 -0.541 -0.796 3.285 1.238
C11 1.591 -1.458 2.550 0.409 1.031 2.368
O12 -0.461 0.558 -0.594 0.911 -0.005 2.765
O13 -0.798 0.615 -1.315 0.335 2.091 3.158
C14 -0.210 0.469 1.109 -0.989 -0.898 0.054
C15 0.050 -0.046 -0.340 -0.846 -2.030 -0.714
H16 1.332 -0.194 -0.701 2.364 -1.611 -1.663
H17 -0.577 -0.367 -0.112 2.136 0.400 -0.216
H18 0.377 -1.922 -1.391 -0.921 1.434 -1.302
H19 0.316 -0.916 0.182 -1.432 3.073 -1.098
H20 0.369 -0.288 0.655 -0.129 2.798 2.603
H21 0.315 -0.138 -0.486 -1.900 -0.704 0.634
H22 -0.403 -0.449 -0.042 -1.675 -2.686 -0.839

C=C[C@@H](N/C=C/N(C)C)NC(C)=O:

Energy above the relaxed shape: 3.995 eV

atom Fx Fy Fz x y z
C1 4.769 2.046 0.714 -2.617 2.281 -1.203
C2 4.704 -0.487 3.391 -2.268 1.290 -1.998
C3 -3.588 1.949 -1.108 -0.769 0.667 -1.977
N4 1.377 -1.291 -4.913 0.170 1.441 -1.128
C5 -2.673 -1.290 6.213 0.186 1.030 0.122
C6 -0.175 -1.036 1.997 1.129 0.337 0.782
N7 4.652 -1.140 -7.760 1.049 -0.165 2.259
C8 -6.561 1.487 6.174 0.037 0.308 2.909
C9 1.771 3.689 2.214 2.333 0.014 2.800
N10 0.954 0.654 0.243 -0.814 -0.803 -1.869
C11 -0.878 -3.607 1.939 0.378 -1.474 -2.187
C12 1.296 3.543 2.308 0.268 -3.098 -1.661
O13 -1.584 0.503 0.427 1.405 -1.086 -2.713
H14 -3.764 1.258 0.360 -3.584 2.515 -1.206
H15 -1.780 -2.066 -1.181 -1.848 3.038 -0.687
H16 -2.484 -2.104 -1.726 -2.967 0.633 -2.286
H17 1.343 -0.776 -0.368 -0.606 0.997 -2.995
H18 -0.062 1.163 -0.033 1.043 1.043 -1.526
H19 1.713 -0.140 -0.594 -0.820 1.204 0.661
H20 0.008 0.107 -0.010 2.051 0.016 0.312
H21 -0.124 0.126 -1.235 0.125 -0.013 4.008
H22 1.546 0.657 -0.076 -0.999 -0.118 2.633
H23 0.262 -0.242 -0.791 -0.090 1.412 3.073
H24 -0.897 -1.825 -0.664 2.633 1.162 3.028
H25 0.345 -0.674 -1.599 3.190 -0.320 2.286
H26 -0.850 -0.734 0.934 2.527 -0.401 3.764
H27 1.557 0.955 -1.301 -1.483 -1.269 -1.191
H28 0.216 -1.367 -1.584 0.477 -3.699 -2.472
H29 -0.242 0.492 -1.320 1.040 -3.258 -0.846
H30 -0.852 0.150 -0.650 -0.599 -3.361 -1.073

CC(=O)[C@@H]1C(=O)NC(=O)[C@@H]1P(C)C:

Energy above the relaxed shape: 0.485 eV

atom Fx Fy Fz x y z
C1 0.692 1.575 1.338 -2.708 0.956 1.781
C2 -1.168 -0.152 -1.364 -1.335 0.470 1.382
O3 0.254 0.144 0.441 -0.308 0.637 1.969
C4 0.225 1.387 0.535 -1.352 -0.362 0.049
C5 -2.476 -4.348 2.246 -1.404 -1.745 0.527
O6 2.151 2.207 -1.624 -2.344 -2.346 1.129
N7 1.502 0.503 -1.087 -0.218 -2.379 0.280
C8 -3.028 0.679 1.809 0.659 -1.586 -0.543
O9 2.191 -0.797 -0.927 1.706 -1.936 -0.933
C10 0.850 -0.846 -0.731 -0.077 -0.248 -0.762
P11 -0.100 -0.091 0.658 0.983 1.291 -0.696
C12 0.040 0.339 -1.107 2.374 0.826 0.439
C13 -0.027 -0.297 0.059 1.831 1.113 -2.306
H14 0.320 -0.524 0.042 -3.104 1.705 1.072
H15 -0.247 -0.377 -0.019 -3.392 0.128 1.848
H16 -0.191 -0.690 -0.882 -2.618 1.487 2.770
H17 -0.214 0.085 0.051 -2.237 -0.133 -0.529
H18 -0.650 0.918 -0.017 0.043 -3.349 0.510
H19 -0.161 0.126 0.010 -0.328 -0.303 -1.827
H20 -0.132 0.405 0.509 2.870 -0.085 0.064
H21 -0.193 -0.422 0.384 2.031 0.790 1.454
H22 0.213 -0.172 -0.118 3.045 1.687 0.387
H23 -0.327 0.292 -0.036 2.372 0.162 -2.421
H24 0.255 0.218 -0.173 2.541 1.927 -2.339
H25 0.222 -0.156 0.005 1.095 1.274 -3.100

O[C@@H](F)CC1CCC1:

Energy above the relaxed shape: 0.534 eV

atom Fx Fy Fz x y z
O1 -6.977 -0.035 -7.759 0.267 0.588 2.785
C2 0.755 0.486 1.267 0.121 -0.632 2.067
F3 -0.031 0.050 -0.172 -0.397 -1.574 2.948
C4 0.016 0.467 0.299 -0.787 -0.519 0.872
C5 0.009 0.018 -0.032 -0.214 0.381 -0.199
C6 0.015 0.029 0.001 1.046 -0.079 -0.970
C7 0.005 0.017 -0.008 0.439 0.554 -2.240
C8 -0.005 0.021 -0.004 -0.944 0.469 -1.557
H9 6.251 -0.926 6.417 0.843 0.544 3.400
H10 -0.057 -0.050 -0.096 1.116 -0.999 1.800
H11 0.050 -0.015 0.081 -0.940 -1.522 0.472
H12 -0.022 0.001 -0.031 -1.751 -0.145 1.224
H13 0.003 0.000 0.014 -0.055 1.384 0.199
H14 -0.009 -0.002 0.002 2.018 0.275 -0.631
H15 0.000 -0.016 0.002 1.070 -1.167 -1.050
H16 -0.001 -0.011 0.006 0.757 1.589 -2.352
H17 -0.006 -0.012 0.005 0.576 0.036 -3.186
H18 -0.001 -0.001 -0.001 -1.438 -0.475 -1.789
H19 0.006 -0.021 0.007 -1.646 1.287 -1.709